Geometry and vibrations (calculated, gas phase, Å, at the energy minimum):

CC(=O)[C@H](C)CO, C5H10O2:

17
CC(=O)[C@H](C)CO C5H10O2
H 0.58 2.12 -0.05
H -0.98 1.82 -1.64
H 1.75 1.44 -1.19
H -1.13 -2.26 -0.00
H -1.09 -1.62 1.63
C -1.03 -0.12 0.11
H 1.21 0.29 1.66
H 2.40 -0.25 0.48
H -2.58 -1.47 0.68
O -1.79 0.83 0.06
H 1.23 -1.39 1.13
C 0.41 0.00 -0.33
C 1.36 -0.36 0.81
H 0.55 -0.71 -1.15
C 0.71 1.40 -0.86
C -1.50 -1.46 0.63
O -0.08 1.75 -1.97

Vibrational wavenumbers, cm⁻¹: 52, 118, 160, 202, 222, 278, 298, 408, 469, 530, 581, 616, 731, 906, 940, 978, 984, 1073, 1094, 1134, 1155, 1202, 1251, 1299, 1374, 1397, 1406, 1412, 1439, 1474, 1485, 1504, 1512, 1513, 1755, 3016, 3032, 3041, 3047, 3094, 3116, 3118, 3130, 3163, 3804
Zero-point energy: 386 kJ/mol
Entropy at 298.15 K (vibrations below 60 cm^-1 counted as 60): 372.6 J/(mol K)
Rotational constants (GHz): 3.452, 2.236, 1.533

CC(=O)[C@H](CO)CCC(=O)O, C7H12O4:

23
CC(=O)[C@H](CO)CCC(=O)O C7H12O4
H 0.95 1.55 1.59
H -1.54 0.89 3.85
C 0.09 0.20 -0.65
C -0.48 0.25 2.45
C 0.84 0.48 1.76
H -0.87 0.53 -0.24
O 0.32 -0.97 -2.72
O -0.69 1.12 3.45
C -1.24 -1.93 -1.21
H 0.93 2.18 -0.66
C 0.76 1.36 -1.36
O -0.03 1.89 -2.41
O -1.28 -0.61 2.17
C 0.97 -0.33 0.49
H 1.61 0.21 2.48
C -0.22 -0.92 -1.63
H -1.10 -2.86 -1.75
H -2.22 -1.53 -1.47
H 1.73 1.03 -1.74
H -0.02 1.24 -3.11
H 0.72 -1.37 0.71
H -1.24 -2.09 -0.13
H 2.01 -0.32 0.16

Vibrational wavenumbers, cm⁻¹: 38, 44, 59, 83, 114, 132, 187, 196, 260, 295, 316, 425, 462, 487, 497, 521, 596, 610, 625, 664, 768, 806, 888, 944, 965, 1005, 1015, 1067, 1090, 1108, 1119, 1170, 1200, 1216, 1235, 1254, 1315, 1333, 1374, 1394, 1402, 1413, 1428, 1436, 1468, 1477, 1484, 1495, 1503, 1758, 1811, 3030, 3043, 3046, 3054, 3060, 3094, 3099, 3109, 3122, 3166, 3769, 3816
Zero-point energy: 502 kJ/mol
Entropy at 298.15 K (vibrations below 60 cm^-1 counted as 60): 464.2 J/(mol K)
Rotational constants (GHz): 1.684, 0.637, 0.533

CC(=O)[C@H](CO)CCO, C6H12O3:

21
CC(=O)[C@H](CO)CCO C6H12O3
C -2.44 0.69 -0.54
O 0.63 1.04 -1.56
C -0.19 0.36 0.67
H -0.14 2.33 -0.23
H 2.56 -0.41 0.05
H 0.19 -1.53 1.60
C -1.36 -0.25 -0.10
O 1.31 -1.60 -0.99
H 2.37 -2.02 0.74
H 1.29 -0.26 2.09
C 0.77 -0.69 1.23
C 0.48 1.43 -0.21
O -1.41 -1.44 -0.35
H -2.05 1.28 -1.38
H 1.44 1.70 0.24
C 1.83 -1.20 0.27
H 0.96 0.13 -1.58
H -2.73 1.38 0.25
H 0.43 -1.96 -0.84
H -0.64 0.89 1.51
H -3.31 0.12 -0.88

Vibrational wavenumbers, cm⁻¹: 75, 130, 142, 171, 176, 226, 249, 266, 341, 389, 449, 534, 558, 568, 699, 737, 749, 841, 880, 951, 980, 1012, 1028, 1053, 1104, 1136, 1155, 1204, 1216, 1249, 1284, 1295, 1368, 1382, 1391, 1400, 1410, 1462, 1476, 1480, 1487, 1488, 1523, 1539, 1756, 3002, 3019, 3033, 3047, 3049, 3075, 3089, 3098, 3122, 3164, 3616, 3720
Zero-point energy: 479 kJ/mol
Entropy at 298.15 K (vibrations below 60 cm^-1 counted as 60): 401.7 J/(mol K)
Rotational constants (GHz): 2.118, 1.401, 1.199